Tautomeric equilibria, calculated (isolated molecules, 298.15 K, ±0.7 kcal/mol)

tautomer A: tautomer B; ΔH (A to B) (kcal/mol); ΔG (A to B) (kcal/mol); B at equilibrium (%)
C=C1C=C(C2CC2)NC(c2ccccc2)=N1: Cc1cc(C2CC2)nc(-c2ccccc2)n1; -24.2; -24.5; >99
C=C1C=C(C2CC2)N=C(c2ccccc2)N1: Cc1cc(C2CC2)nc(-c2ccccc2)n1; -22.9; -23.4; >99